Bonds broken and formed, computed (isolated molecules, 298.15 K, bond dissociation enthalpies in kJ/mol, machine-learned potential, ±1.8 kJ/mol)

OB(O)C=C=CC1CC1 + F (hydrogen fluoride) → OB(O)C=C=CF + C1CC1 (cyclopropane): ΔH 85.7 kJ/mol
  broken: C-C in OB(O)C=C=CC1CC1 370.0, F-H in F (hydrogen fluoride) 570.3
  formed: C-F in OB(O)C=C=CF 399.9, C-H in C1CC1 (cyclopropane) 454.7

[SiH3]C=C=CCl + Br (hydrogen bromide) → [SiH3]C=C=CBr + Cl (hydrogen chloride): ΔH -10.2 kJ/mol
  broken: C-Cl in [SiH3]C=C=CCl 297.6, Br-H in Br (hydrogen bromide) 364.7
  formed: C-Br in [SiH3]C=C=CBr 241.4, Cl-H in Cl (hydrogen chloride) 431.1

C=C=O (ketene) + F (hydrogen fluoride) → O=C=CF + [H][H] (hydrogen): ΔH 162.5 kJ/mol
  broken: C-H in C=C=O (ketene) 443.3, F-H in F (hydrogen fluoride) 570.3
  formed: C-F in O=C=CF 415.7, H-H in [H][H] (hydrogen) 435.4